Computed geometry (isolated molecules, Å, at the energy minimum)

C#C[C@]1(Br)O[C@H]2CC[C@H](N)C[C@@H]2[C@H]1P(C)C, C12H19BrNOP:

35
C12H19BrNOP
C -0.11 -0.09 -0.54
C 0.66 1.02 -2.60
H -2.51 -1.04 3.21
H 1.86 -2.25 -2.37
H 1.32 1.53 -0.61
H -1.15 -0.06 3.80
H -0.16 2.01 2.68
H 2.58 0.12 -2.47
H -1.02 -0.38 -1.08
H -1.72 2.84 2.55
O 0.46 -2.29 0.01
C -1.02 2.20 2.03
H -0.67 2.74 1.14
Br -2.27 -2.49 0.49
C 1.60 -0.15 -2.86
C -0.40 -0.29 0.95
H 1.71 -0.28 -3.94
H -2.79 0.61 3.78
H 0.18 -1.79 -2.66
N 1.25 2.24 -3.14
C -0.43 -1.83 0.99
C 1.13 -1.46 -2.22
C 0.16 -2.91 3.34
H 1.88 -0.85 -0.32
C -0.13 -2.43 2.27
P -1.89 0.65 1.56
H 0.41 -3.35 4.28
H 0.62 3.02 -3.03
H 1.41 2.14 -4.14
C -2.09 -0.04 3.25
H -0.34 2.02 -0.97
H -0.31 0.78 -3.07
C 0.39 1.22 -1.10
H 0.47 0.00 1.54
C 0.92 -1.17 -0.76

Rotational constants (GHz): 0.522, 0.284, 0.231

FC(F)(F)[C@H]1NCNC[C@H]1Sc1ccccn1, C10H12F3N3S:

29
C10H12F3N3S
H 3.15 1.87 -2.00
C 0.86 -0.98 -1.23
H 2.88 -0.44 -2.82
C 1.11 0.05 -0.11
H 2.66 1.49 0.28
F -0.42 -2.36 0.19
S -0.15 1.35 -0.04
H -3.43 -0.34 4.13
C -1.52 -0.45 3.17
N -0.70 -0.07 2.18
H 3.23 -0.05 -0.41
C 2.44 0.72 -0.45
C -0.37 -1.86 -1.04
H -1.09 -1.14 3.89
C -2.49 1.27 1.31
H 1.14 -0.41 0.87
H 0.07 0.27 -2.60
C 2.08 0.31 -2.79
H -4.33 1.26 2.42
N 2.33 1.33 -1.77
H 1.70 -1.69 -1.19
H 2.03 0.80 -3.77
F -1.51 -1.21 -1.26
N 0.84 -0.40 -2.55
H -2.84 1.94 0.54
C -1.19 0.77 1.27
C -2.82 -0.00 3.31
C -3.31 0.88 2.36
F -0.34 -2.89 -1.89

Rotational constants (GHz): 0.710, 0.334, 0.271

FC(F)(F)[C@H]1NCNC[C@@H]1Sc1ccccn1, C10H12F3N3S:

29
C10H12F3N3S
N -1.38 -0.41 -1.46
C -3.26 -0.73 -0.00
S -1.12 0.58 1.02
F 3.02 -1.26 -1.21
H 0.81 1.28 2.95
H 2.73 -0.02 3.13
C 1.13 2.07 1.10
H -3.83 -2.06 -3.06
H -4.95 -1.76 -0.83
C 2.47 0.41 2.17
C -3.95 -1.38 -1.01
C 0.45 1.01 0.22
H 1.26 -1.21 1.86
H 1.99 2.47 0.56
F 3.34 0.80 -0.68
C -1.97 -0.26 -0.28
H 0.71 -1.07 -0.28
C -2.05 -1.05 -2.42
H -3.70 -0.57 0.97
H 3.38 0.77 1.70
F 1.86 0.28 -2.15
C 2.40 -0.11 -0.99
H 0.44 2.89 1.28
H -1.54 -1.16 -3.36
N 1.94 -0.68 1.34
N 1.60 1.55 2.37
C -3.33 -1.55 -2.25
C 1.33 -0.25 0.09
H 0.22 1.41 -0.77

Rotational constants (GHz): 0.710, 0.307, 0.242

NC[C@H](C(=O)c1cc(F)cc(/C=N/O)c1)c1nnco1, C12H11FN4O3:

31
C12H11FN4O3
C -0.52 0.71 -1.36
H -0.54 -3.76 2.60
C 0.98 1.79 0.29
C 1.35 2.22 -2.13
C -2.38 -0.82 -0.83
H -2.62 -3.40 1.35
H 2.01 2.10 -4.06
C -0.84 -2.20 1.07
O -1.19 1.24 -2.22
H -2.97 -0.29 -1.56
H 0.67 3.07 -2.11
H 1.59 0.36 -1.09
N 1.15 -2.63 2.29
H 2.34 2.57 -1.85
C 0.46 3.03 1.92
C -0.29 -1.12 0.36
C 0.90 1.21 -1.07
N 1.83 1.53 1.22
H -0.09 3.77 2.46
H 2.59 -3.11 3.35
C -2.90 -1.88 -0.12
C -2.16 -2.58 0.82
N 1.44 1.56 -3.43
H 0.73 -0.85 0.57
H 0.52 1.49 -3.83
N 1.49 2.36 2.30
C -0.07 -2.95 2.06
O 1.70 -3.46 3.26
O 0.07 2.73 0.65
C -1.06 -0.44 -0.58
F -4.17 -2.25 -0.34

Rotational constants (GHz): 0.371, 0.258, 0.189

N#Cc1ccc(C[C@H](C#N)C(=O)O)cc1, C11H8N2O2:

23
C11H8N2O2
C 0.67 0.75 -1.26
H -1.31 -1.96 -0.88
C -2.37 1.23 -0.37
C 0.93 -1.11 0.24
C 4.01 0.97 0.35
H -1.45 -0.67 -2.08
C -2.21 -0.64 1.28
H -3.30 -0.61 -0.51
H -2.39 -0.01 3.03
C -2.33 -0.22 -0.18
H 2.80 -1.21 1.30
C -1.23 -0.88 -1.03
O -1.93 -1.76 1.61
N -2.37 2.36 -0.59
H 0.07 1.31 -1.98
C 2.70 0.50 0.00
N 5.07 1.34 0.64
H 2.33 2.11 -1.37
C 0.15 -0.41 -0.68
C 2.19 -0.66 0.58
C 1.93 1.21 -0.92
H 0.53 -2.01 0.69
O -2.46 0.35 2.13

Rotational constants (GHz): 1.116, 0.358, 0.324